Tautomers (calculated, isolated molecules, 298.15 K, ±0.014 to 0.03 eV):

tautomer A: tautomer B; ΔH (A to B) (eV); ΔG (A to B) (eV); B at equilibrium (%)
- CC(O)=NC1CN(C(C)(C)C)CCO1: CC(=O)NC1CN(C(C)(C)C)CCO1; -0.522; -0.561; >99
- C=C(O)NC1CN(C(C)(C)C)CCO1: CC(=O)NC1CN(C(C)(C)C)CCO1; -1.026; -1.119; >99
- N=C(O)CC(=O)OCBr: NC(=O)CC(=O)OCBr; -0.555; -0.561; >99
- NC(O)=CC(=O)OCBr: NC(=O)CC(=O)OCBr; -0.343; -0.367; >99
- N=C(O)C=C(O)OCBr: NC(=O)CC(=O)OCBr; -1.091; -1.141; >99
- NC(=O)C=C(O)OCBr: NC(=O)CC(=O)OCBr; -0.397; -0.418; >99
- COC(=O)C1C=CN=CC1=S: COC(=O)c1ccncc1S; -1.361; -1.330; >99
- C#CCN=C(O)c1cccc(Br)c1: C#CCNC(=O)c1cccc(Br)c1; -0.527; -0.561; >99
- CCN=C(O)NC: CCNC(=O)NC; -0.739; -0.736; >99
- CCNC(O)=NC: CCNC(=O)NC; -0.741; -0.747; >99
- CC(=O)NCN=C(O)OCNC(C)=O: CC(=O)NCNC(=O)OCNC(C)=O; -0.794; -0.830; >99
- C=C(O)NCN=C(O)OCNC(C)=O: CC(=O)NCNC(=O)OCNC(C)=O; -1.927; -1.979; >99
- C=C(O)NCOC(=O)NCN=C(C)O: CC(=O)NCNC(=O)OCNC(C)=O; -1.801; -1.870; >99
- C=C(O)NCNC(=O)OCN=C(C)O: CC(=O)NCNC(=O)OCNC(C)=O; -1.791; -1.847; >99
- CC(O)=CN=CC=C(O)O: CC(=O)CN=CCC(=O)O; -0.454; -0.501; >99
- CC(=O)CNC=CC(=O)O: CC(=O)CN=CCC(=O)O; 0.262; 0.248; <1
- C=C(O)CN=CCC(=O)O: CC(=O)CN=CCC(=O)O; -0.455; -0.463; >99
- C=C(O)CN=CC=C(O)O: CC(=O)CN=CCC(=O)O; -0.800; -0.843; >99
- C=C(O)OCC[N+](C)(C)[O-]: CC(=O)OCC[N+](C)(C)[O-]; -0.921; -1.007; >99
- C=C(O)c1ccc(F)nc1: CC(=O)c1ccc(F)nc1; -0.529; -0.546; >99
- COCC#CC=C(O)O: COCC#CCC(=O)O; -0.685; -0.686; >99
- CSCOC(=O)c1cccc(N=C(C)O)c1: CSCOC(=O)c1cccc(NC(C)=O)c1; -0.420; -0.449; >99
- C=C(O)Nc1cccc(C(=O)OCSC)c1: CSCOC(=O)c1cccc(NC(C)=O)c1; -1.061; -1.083; >99